Heats of reaction, calculated (isolated molecules, 298.15 K, from a machine-learned potential, ±1.1 kcal/mol)

reaction: heat of reaction (kcal/mol) | Gibbs energy of reaction (kcal/mol)
CC(C)(C)CCc1ccnnc1C(N)=O + ClCl = CC(C)(C)CCc1c(Cl)cnnc1C(N)=O + Cl: -28.3 | -27.5
CC(C)(C)CCc1ccnnc1C(N)=O + O[N+](=O)[O-] = CC(C)(C)CCc1c([N+](=O)[O-])cnnc1C(N)=O + O: -22.9 | -21.3
CC(C)(C)COC(=O)C(O)(c1nnsn1)c1nc(Br)cc(Br)n1 + ClCl = CC(C)(C)COC(=O)C(O)(c1nnsn1)c1nc(Br)c(Cl)c(Br)n1 + Cl: -23.5 | -22.7
CC(C)(C)COC(=O)C(O)(c1nnsn1)c1nc(Br)cc(Br)n1 + O = CC(C)(C)CO + O=C(O)C(O)(c1nnsn1)c1nc(Br)cc(Br)n1: 7.5 | 4.9